Calculated conformers (isolated molecules, atoms numbered as in the SMILES, hydrogens last, ±0.004 eV)

C#C[C@@H](C=C)C[C@H](C=C)CC

conformer	shape	energy above the lowest (eV)
1	C2-C3-C4-C5 3°; C2-C3-C6-C7 57°; C3-C6-C7-C8 -179°; C6-C7-C8-C9 -3°; C6-C7-C10-C11 57°	0.000
2	C2-C3-C4-C5 -121°; C2-C3-C6-C7 173°; C3-C6-C7-C8 -65°; C6-C7-C8-C9 123°; C6-C7-C10-C11 61°	0.007
3	C2-C3-C4-C5 4°; C2-C3-C6-C7 57°; C3-C6-C7-C8 179°; C6-C7-C8-C9 119°; C6-C7-C10-C11 56°	0.011
4	C2-C3-C4-C5 128°; C2-C3-C6-C7 54°; C3-C6-C7-C8 -178°; C6-C7-C8-C9 114°; C6-C7-C10-C11 -178°	0.025
5	C2-C3-C4-C5 3°; C2-C3-C6-C7 57°; C3-C6-C7-C8 -173°; C6-C7-C8-C9 -9°; C6-C7-C10-C11 -176°	0.031

C#C[C@@H](C=C)C[C@@H](C=C)CC#N

conformer	shape	energy above the lowest (eV)
1	C2-C3-C4-C5 3°; C2-C3-C6-C7 60°; C3-C6-C7-C8 63°; C6-C7-C8-C9 -114°; C6-C7-C10-C11 -61°	0.000
2	C2-C3-C4-C5 -124°; C2-C3-C6-C7 59°; C3-C6-C7-C8 64°; C6-C7-C8-C9 -114°; C6-C7-C10-C11 -61°	0.024
3	C2-C3-C4-C5 4°; C2-C3-C6-C7 62°; C3-C6-C7-C8 64°; C6-C7-C8-C9 -120°; C6-C7-C10-C11 175°	0.036
4	C2-C3-C4-C5 4°; C2-C3-C6-C7 54°; C3-C6-C7-C8 56°; C6-C7-C8-C9 112°; C6-C7-C10-C11 61°	0.078
5	C2-C3-C4-C5 -117°; C2-C3-C6-C7 -178°; C3-C6-C7-C8 178°; C6-C7-C8-C9 6°; C6-C7-C10-C11 -55°	0.102

C#C[C@@H](C=C)C[C@H](C=C)CC#N

conformer	shape	energy above the lowest (eV)
1	C2-C3-C4-C5 3°; C2-C3-C6-C7 53°; C3-C6-C7-C8 176°; C6-C7-C8-C9 115°; C6-C7-C10-C11 55°	0.000
2	C2-C3-C4-C5 -121°; C2-C3-C6-C7 173°; C3-C6-C7-C8 -65°; C6-C7-C8-C9 121°; C6-C7-C10-C11 -62°	0.027
3	C2-C3-C4-C5 -122°; C2-C3-C6-C7 174°; C3-C6-C7-C8 -63°; C6-C7-C8-C9 126°; C6-C7-C10-C11 -174°	0.043
4	C2-C3-C4-C5 -126°; C2-C3-C6-C7 52°; C3-C6-C7-C8 178°; C6-C7-C8-C9 -4°; C6-C7-C10-C11 54°	0.050
5	C2-C3-C4-C5 -124°; C2-C3-C6-C7 51°; C3-C6-C7-C8 -179°; C6-C7-C8-C9 -2°; C6-C7-C10-C11 -179°	0.088

C#C[C@@H](C=C)C[C@@H](C=C)CC=C

conformer	shape	energy above the lowest (eV)
1	C2-C3-C4-C5 -124°; C2-C3-C6-C7 61°; C3-C6-C7-C8 65°; C6-C7-C8-C9 -116°; C6-C7-C10-C11 65°	0.000
2	C2-C3-C4-C5 3°; C2-C3-C6-C7 62°; C3-C6-C7-C8 67°; C6-C7-C8-C9 21°; C6-C7-C10-C11 177°	0.067
3	C2-C3-C4-C5 8°; C2-C3-C6-C7 -180°; C3-C6-C7-C8 180°; C6-C7-C8-C9 -117°; C6-C7-C10-C11 176°	0.073
4	C2-C3-C4-C5 125°; C2-C3-C6-C7 62°; C3-C6-C7-C8 70°; C6-C7-C8-C9 13°; C6-C7-C10-C11 -59°	0.080
5	C2-C3-C4-C5 -124°; C2-C3-C6-C7 54°; C3-C6-C7-C8 53°; C6-C7-C8-C9 111°; C6-C7-C10-C11 63°	0.089

C#C[C@@H](C=C)C[C@H](C=C)CC=C

conformer	shape	energy above the lowest (eV)
1	C2-C3-C4-C5 -126°; C2-C3-C6-C7 55°; C3-C6-C7-C8 -180°; C6-C7-C8-C9 121°; C6-C7-C10-C11 56°	0.000
2	C2-C3-C4-C5 -124°; C2-C3-C6-C7 56°; C3-C6-C7-C8 179°; C6-C7-C8-C9 115°; C6-C7-C10-C11 55°	0.015
3	C2-C3-C4-C5 3°; C2-C3-C6-C7 57°; C3-C6-C7-C8 -173°; C6-C7-C8-C9 -3°; C6-C7-C10-C11 -173°	0.023
4	C2-C3-C4-C5 116°; C2-C3-C6-C7 163°; C3-C6-C7-C8 -70°; C6-C7-C8-C9 117°; C6-C7-C10-C11 -69°	0.025
5	C2-C3-C4-C5 116°; C2-C3-C6-C7 166°; C3-C6-C7-C8 -63°; C6-C7-C8-C9 120°; C6-C7-C10-C11 -174°	0.040

C#C[C@@H](C=C)C[C@@H](C=C)CN

conformer	shape	energy above the lowest (eV)
1	C2-C3-C4-C5 -119°; C2-C3-C6-C7 -179°; C3-C6-C7-C8 177°; C6-C7-C8-C9 -123°; C6-C7-C10-N11 177°	0.000
2	C2-C3-C4-C5 4°; C2-C3-C6-C7 63°; C3-C6-C7-C8 70°; C6-C7-C8-C9 16°; C6-C7-C10-N11 66°	0.013
3	C2-C3-C4-C5 -119°; C2-C3-C6-C7 178°; C3-C6-C7-C8 177°; C6-C7-C8-C9 8°; C6-C7-C10-N11 -58°	0.014
4	C2-C3-C4-C5 125°; C2-C3-C6-C7 62°; C3-C6-C7-C8 69°; C6-C7-C8-C9 18°; C6-C7-C10-N11 -61°	0.033
5	C2-C3-C4-C5 4°; C2-C3-C6-C7 -64°; C3-C6-C7-C8 141°; C6-C7-C8-C9 -127°; C6-C7-C10-N11 172°	0.035